Computed electron affinities of radicals (gas phase, 298.15 K, machine-learned potential, ±0.5 kcal/mol)

| radical | anion | electron affinity (kcal/mol) |
| --- | --- | --- |
| CCC1C[CH]C(=O)N1 | CCC1C[CH-]C(=O)N1 | 33.2 |
| CCC1CCC(=O)[N]1 | CCC1CCC(=O)[N-]1 | 61.3 |
| CS(=O)C(=S)[CH]C#N | CS(=O)C(=S)[CH-]C#N | 82.2 |
| [O]C(=O)n1ccnc1 | O=C([O-])n1ccnc1 | 103.7 |